Vibrations of CC(C)n1c(C=O)nnc1O/C=N\O, C7H10N4O3 (calculated, gas phase, harmonic)

Harmonic vibrations (cm^-1): 32, 50, 54, 77, 90, 154, 174, 214, 221, 238, 251, 258, 312, 377, 412, 430, 446, 476, 537, 563, 639, 686, 688, 738, 822, 876, 877, 911, 950, 956, 966, 1012, 1046, 1114, 1123, 1160, 1174, 1214, 1270, 1330, 1373, 1382, 1385, 1401, 1415, 1428, 1451, 1494, 1504, 1506, 1507, 1522, 1551, 1575, 1733, 1748, 3006, 3048, 3050, 3123, 3129, 3132, 3136, 3149, 3257, 3842
Zero-point energy: 483 kJ/mol
Entropy at 298.15 K (vibrations below 60 cm^-1 counted as 60): 495.4 J/(mol K)
Rotational constants (GHz): 1.263, 0.461, 0.364